# Bond lengths and angles, calculated (gas phase, atoms numbered as in the SMILES, hydrogens last)

## C[C@@]12CSCC[C@@H]1CCN(C(=O)N[C@@H]1C[C@@H]3CCCC[C@H]3N1)C2

bond	length (Å)
C1-C2	1.526
C2-C3	1.534
C3-S4	1.809
S4-C5	1.807
C5-C6	1.522
C6-C7	1.532
C7-C8	1.532
C8-C9	1.520
C9-N10	1.455
N10-C11	1.377
C11=O12	1.224
C11-N13	1.377
N13-C14	1.465
C14-C15	1.548
C15-C16	1.529
C16-C17	1.516
C17-C18	1.532
C18-C19	1.531
C19-C20	1.532
C20-C21	1.512
C21-N22	1.452
N10-C23	1.451
C7-C2	1.546
N22-C14	1.459
C23-C2	1.541
C21-C16	1.521

angle	value (degrees)
C1-C2-C3	110.5
C1-C2-C7	111.0
C1-C2-C23	106.6
C3-C2-C7	111.2
C3-C2-C23	108.8
C7-C2-C23	108.5
C2-C3-S4	114.1
C3-S4-C5	97.9
S4-C5-C6	112.1
C5-C6-C7	113.8
C6-C7-C8	111.2
C6-C7-C2	113.2
C8-C7-C2	111.9
C7-C8-C9	111.4

## C[C@@]12CSCC[C@H]1CCN(C(=O)N[C@@H]1C[C@H]3CCCC[C@@H]3N1)C2

bond	length (Å)
C1-C2	1.527
C2-C3	1.530
C3-S4	1.806
S4-C5	1.807
C5-C6	1.522
C6-C7	1.526
C7-C8	1.527
C8-C9	1.524
C9-N10	1.452
N10-C11	1.369
C11=O12	1.224
C11-N13	1.389
N13-C14	1.451
C14-C15	1.545
C15-C16	1.529
C16-C17	1.526
C17-C18	1.543
C18-C19	1.529
C19-C20	1.541
C20-C21	1.526
C21-N22	1.455
N10-C23	1.447
C7-C2	1.546
N22-C14	1.467
C23-C2	1.538
C21-C16	1.519

angle	value (degrees)
C1-C2-C3	110.4
C1-C2-C7	113.3
C1-C2-C23	109.3
C3-C2-C7	109.2
C3-C2-C23	107.5
C7-C2-C23	106.9
C2-C3-S4	114.0
C3-S4-C5	97.6
S4-C5-C6	112.8
C5-C6-C7	112.3
C6-C7-C8	112.2
C6-C7-C2	113.5
C8-C7-C2	111.4
C7-C8-C9	111.1

## C[C@@]12CSCC[C@H]1CCN(C(=O)N[C@@H]1C[C@H]3CCCC[C@H]3N1)C2

bond	length (Å)
C1-C2	1.527
C2-C3	1.530
C3-S4	1.806
S4-C5	1.807
C5-C6	1.522
C6-C7	1.526
C7-C8	1.527
C8-C9	1.525
C9-N10	1.451
N10-C11	1.370
C11=O12	1.225
C11-N13	1.379
N13-C14	1.470
C14-C15	1.526
C15-C16	1.532
C16-C17	1.527
C17-C18	1.524
C18-C19	1.523
C19-C20	1.522
C20-C21	1.531
C21-N22	1.468
N10-C23	1.446
C7-C2	1.546
N22-C14	1.449
C23-C2	1.537
C21-C16	1.540

angle	value (degrees)
C1-C2-C3	110.4
C1-C2-C7	113.3
C1-C2-C23	109.2
C3-C2-C7	109.3
C3-C2-C23	107.6
C7-C2-C23	106.8
C2-C3-S4	114.0
C3-S4-C5	97.5
S4-C5-C6	112.8
C5-C6-C7	112.3
C6-C7-C8	112.2
C6-C7-C2	113.5
C8-C7-C2	111.5
C7-C8-C9	111.3

## COc1ccc([C@H]2CC[C@H](C(N)=O)CC2)cc1

bond	length (Å)
C1-O2	1.413
O2-C3	1.361
C3:C4	1.397
C4:C5	1.383
C5:C6	1.401
C6-C7	1.507
C7-C8	1.530
C8-C9	1.524
C9-C10	1.529
C10-C11	1.516
C11-N12	1.360
C11=O13	1.217
C10-C14	1.530
C14-C15	1.524
C6:C16	1.388
C16:C17	1.397
C17:C3	1.389
C15-C7	1.531

angle	value (degrees)
C1-O2-C3	116.7
O2-C3-C4	115.8
O2-C3-C17	124.6
C4-C3-C17	119.6
C3-C4-C5	120.1
C4-C5-C6	121.4
C5-C6-C7	121.5
C5-C6-C16	117.6
C7-C6-C16	121.0
C6-C7-C8	112.4
C6-C7-C15	111.9
C8-C7-C15	109.9
C7-C8-C9	111.5
C8-C9-C10	111.4

## C[C@@H]([C@@H]1CC[C@H](C)[C@]2([Si](C)(C)C)CCOCCC[C@H]12)N1CCCO1

bond	length (Å)
C1-C2	1.529
C2-C3	1.537
C3-C4	1.528
C4-C5	1.526
C5-C6	1.533
C6-C7	1.536
C6-C8	1.560
C8-Si9	1.951
Si9-C10	1.877
Si9-C11	1.881
Si9-C12	1.886
C8-C13	1.561
C13-C14	1.534
C14-O15	1.406
O15-C16	1.411
C16-C17	1.527
C17-C18	1.538
C18-C19	1.542
C2-N20	1.466
N20-C21	1.464
C21-C22	1.532
C22-C23	1.539
C23-O24	1.418
C19-C3	1.549
O24-N20	1.453
C19-C8	1.563

angle	value (degrees)
C1-C2-C3	112.1
C1-C2-N20	114.0
C3-C2-N20	108.6
C2-C3-C4	111.2
C2-C3-C19	114.7
C4-C3-C19	111.9
C3-C4-C5	110.9
C4-C5-C6	112.0
C5-C6-C7	107.0
C5-C6-C8	109.4
C7-C6-C8	119.9
C6-C8-Si9	108.3
C6-C8-C13	114.5
C6-C8-C19	113.6

## C[C@@H]1CC[C@@H]([C@H](C)N2CCCO2)[C@H]2CCCOCC[C@@]12[Si](C)(C)C

bond	length (Å)
C1-C2	1.527
C2-C3	1.527
C3-C4	1.523
C4-C5	1.526
C5-C6	1.536
C6-C7	1.527
C6-N8	1.471
N8-C9	1.467
C9-C10	1.519
C10-C11	1.515
C11-O12	1.421
C5-C13	1.541
C13-C14	1.545
C14-C15	1.527
C15-C16	1.522
C16-O17	1.416
O17-C18	1.420
C18-C19	1.531
C19-C20	1.554
C20-Si21	1.938
Si21-C22	1.875
Si21-C23	1.880
Si21-C24	1.881
C20-C2	1.553
O12-N8	1.468
C20-C13	1.557

angle	value (degrees)
C1-C2-C3	109.4
C1-C2-C20	114.5
C3-C2-C20	113.4
C2-C3-C4	113.4
C3-C4-C5	110.8
C4-C5-C6	113.3
C4-C5-C13	110.5
C6-C5-C13	111.8
C5-C6-C7	112.5
C5-C6-N8	108.7
C7-C6-N8	113.6
C6-N8-C9	114.1
C6-N8-O12	107.4
C9-N8-O12	106.4